# Electron affinities of radicals (computed, isolated molecules, 298.15 K, ±0.6 kcal/mol)

radical                                  anion                                     electron affinity (kcal/mol)
N#C[C](O)CC(=O)O                         N#C[C-](O)CC(=O)O                         38.5
N#CC(O)[CH]C(=O)O                        N#CC(O)[CH-]C(=O)O                        64.8
N#CC(O)CC([O])=O                         N#CC(O)CC(=O)[O-]                         103.4
[O]C(=O)c1nc2ccc(S)cc2[nH]1              O=C([O-])c1nc2ccc(S)cc2[nH]1              97.6
O=C(O)c1nc2ccc([S])cc2[nH]1              O=C(O)c1nc2ccc([S-])cc2[nH]1              65.0
O=C(O)C1=Nc2ccc(S)cc2[N]1                O=C(O)c1nc2ccc(S)cc2[n-]1                 89.7
[C]#CN(C(C)OC1Cc2ncc(N)cc2CN1)C(C)(C)C   [C-]#CN(C(C)OC1Cc2ncc(N)cc2CN1)C(C)(C)C   50.9
C#CN(C(C)OC1Cc2ncc([NH])cc2CN1)C(C)(C)C  C#CN(C(C)OC1Cc2ncc([NH-])cc2CN1)C(C)(C)C  46.0
C#CN(C(C)OC1Cc2ncc(N)cc2C[N]1)C(C)(C)C   C#CN(C(C)OC1Cc2ncc(N)cc2C[N-]1)C(C)(C)C   40.6
CCC[N]S(=O)(=O)c1cccc(OC)c1              CCC[N-]S(=O)(=O)c1cccc(OC)c1              73.2
[CH2]C(=O)c1ccc2ccc(N(C)C)nc2c1          [CH2-]C(=O)c1ccc2ccc(N(C)C)nc2c1          47.8